Relaxed molecules: computed positions (Å); atoms in the order of the SMILES, hydrogens last

C#CCC(=O)OOC(C)=O

atom x y z
C1 1.926 -3.675 -0.839
C2 1.843 -2.476 -0.816
C3 1.759 -1.023 -0.789
C4 0.590 -0.528 0.036
O5 -0.409 -1.100 0.322
O6 0.882 0.771 0.387
O7 -0.222 1.350 1.085
C8 -1.212 1.708 0.192
C9 -2.364 2.253 0.978
O10 -1.126 1.567 -0.987
H11 1.993 -4.735 -0.855
H12 1.610 -0.629 -1.796
H13 2.678 -0.584 -0.409
H14 -2.021 2.804 1.849
H15 -2.958 2.886 0.329
H16 -2.968 1.413 1.315

Bonds of each atom but hydrogen, with their lengths:
C1: C2 1.202, H11 1.062
C2: C1 1.202, C3 1.456
C3: C2 1.456, C4 1.514, H12 1.092, H13 1.087
C4: C3 1.514, O5 1.186, O6 1.377
O5: C4 1.186
O6: C4 1.377, O7 1.429
O7: O6 1.429, C8 1.380
C8: O7 1.380, C9 1.497, O10 1.191
C9: C8 1.497, H14 1.086, H15 1.084, H16 1.088
O10: C8 1.191

OCC/C=C/C=C\C=C\c1ccncc1

atom x y z
O1 3.629 -2.619 0.858
C2 4.722 -1.733 0.705
C3 4.265 -0.282 0.581
C4 3.448 -0.081 -0.654
C5 2.113 0.069 -0.663
C6 1.344 0.215 -1.882
C7 0.004 0.367 -1.968
C8 -0.922 0.411 -0.860
C9 -2.245 0.591 -1.034
C10 -3.250 0.656 0.025
C11 -4.560 1.018 -0.292
C12 -5.516 1.089 0.714
N13 -5.265 0.824 1.997
C14 -4.010 0.470 2.296
C15 -2.985 0.373 1.368
H16 3.015 -2.449 0.139
H17 5.328 -2.009 -0.165
H18 5.336 -1.857 1.594
H19 5.147 0.361 0.559
H20 3.680 -0.024 1.465
H21 3.975 -0.106 -1.604
H22 1.593 0.093 0.288
H23 1.912 0.200 -2.805
H24 -0.434 0.469 -2.954
H25 -0.525 0.300 0.142
H26 -2.618 0.719 -2.044
H27 -4.832 1.245 -1.313
H28 -6.533 1.372 0.476
H29 -3.818 0.250 3.339
H30 -2.002 0.069 1.695

Bonds of each atom but hydrogen, with their lengths:
O1: C2 1.415, H16 0.961
C2: O1 1.415, C3 1.526, H17 1.096, H18 1.088
C3: C2 1.526, C4 1.494, H19 1.092, H20 1.091
C4: C3 1.494, C5 1.343, H21 1.087
C5: C4 1.343, C6 1.449, H22 1.084
C6: C5 1.449, C7 1.351, H23 1.084
C7: C6 1.351, C8 1.445, H24 1.084
C8: C7 1.445, C9 1.346, H25 1.083
C9: C8 1.346, C10 1.461, H26 1.084
C10: C9 1.461, C11 1.396, C15 1.398
C11: C10 1.396, C12 1.390, H27 1.081
C12: C11 1.390, N13 1.334, H28 1.082
N13: C12 1.334, C14 1.338
C14: N13 1.338, C15 1.386, H29 1.083
C15: C10 1.398, C14 1.386, H30 1.080

C4=C5 E: C3 and C6 on opposite sides
C6=C7 Z: C5 and C8 on the same side
C8=C9 E: C7 and C10 on opposite sides

Fc1ccc(/N=C\C=C/[C@@H]2CO2)cc1

atom x y z
F1 0.272 1.812 4.929
C2 -0.165 1.185 3.821
C3 0.244 -0.114 3.583
C4 -0.215 -0.762 2.441
C5 -1.061 -0.104 1.551
N6 -1.579 -0.784 0.424
C7 -0.951 -0.720 -0.688
C8 0.298 -0.006 -0.943
C9 0.921 0.031 -2.132
C10 0.480 -0.614 -3.378
C11 1.478 -1.115 -4.331
O12 0.802 0.112 -4.575
C13 -1.464 1.203 1.821
C14 -1.013 1.857 2.961
H15 0.905 -0.605 4.283
H16 0.081 -1.780 2.237
H17 -1.403 -1.260 -1.514
H18 0.740 0.518 -0.107
H19 1.844 0.591 -2.225
H20 -0.501 -1.070 -3.402
H21 1.210 -1.929 -4.992
H22 2.529 -1.018 -4.089
H23 -2.134 1.702 1.136
H24 -1.313 2.869 3.186

Bonds of each atom but hydrogen, with their lengths:
F1: C2 1.346
C2: F1 1.346, C3 1.383, C14 1.382
C3: C2 1.383, C4 1.391, H15 1.081
C4: C3 1.391, C5 1.393, H16 1.080
C5: C4 1.393, N6 1.415, C13 1.394
N6: C5 1.415, C7 1.279
C7: N6 1.279, C8 1.461, H17 1.085
C8: C7 1.461, C9 1.343, H18 1.081
C9: C8 1.343, C10 1.471, H19 1.084
C10: C9 1.471, C11 1.468, O12 1.437, H20 1.082
C11: C10 1.468, O12 1.422, H21 1.082, H22 1.083
O12: C10 1.437, C11 1.422
C13: C5 1.394, C14 1.390, H23 1.080
C14: C2 1.382, C13 1.390, H24 1.079

N6=C7 Z: C5 and C8 on the same side
C8=C9 Z: C7 and C10 on the same side

CS(=O)(=O)OCCC(F)(F)F

atom x y z
C1 -1.385 -1.576 1.897
S2 -0.390 -1.714 0.463
O3 0.494 -2.823 0.586
O4 -1.194 -1.600 -0.710
O5 0.428 -0.370 0.658
C6 1.255 0.015 -0.463
C7 0.529 0.962 -1.396
C8 0.207 2.295 -0.772
F9 -0.716 2.207 0.189
F10 1.293 2.862 -0.227
F11 -0.262 3.145 -1.692
H12 -1.997 -0.684 1.811
H13 -0.736 -1.536 2.766
H14 -2.003 -2.470 1.922
H15 1.570 -0.875 -1.006
H16 2.129 0.483 -0.021
H17 1.171 1.164 -2.253
H18 -0.396 0.517 -1.753

Bonds of each atom but hydrogen, with their lengths:
C1: S2 1.751, H12 1.085, H13 1.085, H14 1.087
S2: C1 1.751, O3 1.424, O4 1.427, O5 1.585
O3: S2 1.424
O4: S2 1.427
O5: S2 1.585, C6 1.445
C6: O5 1.445, C7 1.515, H15 1.089, H16 1.085
C7: C6 1.515, C8 1.507, H17 1.090, H18 1.087
C8: C7 1.507, F9 1.335, F10 1.341, F11 1.337
F9: C8 1.335
F10: C8 1.341
F11: C8 1.337

N#CC[C@H]1CC[C@H](c2ccc([N+](=O)[O-])cc2)CC1

atom x y z
N1 4.626 2.541 1.371
C2 4.438 1.910 0.421
C3 4.157 1.104 -0.769
C4 2.723 0.564 -0.775
C5 2.464 -0.364 0.409
C6 1.042 -0.912 0.385
C7 0.011 0.221 0.361
C8 -1.400 -0.308 0.362
C9 -1.873 -1.087 -0.698
C10 -3.170 -1.578 -0.704
C11 -3.994 -1.281 0.372
N12 -5.367 -1.798 0.375
O13 -6.067 -1.543 1.344
O14 -5.729 -2.452 -0.593
C15 -3.563 -0.515 1.441
C16 -2.260 -0.032 1.424
C17 0.273 1.147 -0.830
C18 1.696 1.691 -0.804
H19 4.333 1.726 -1.648
H20 4.873 0.282 -0.798
H21 2.618 -0.019 -1.696
H22 2.625 0.193 1.337
H23 3.183 -1.187 0.402
H24 0.906 -1.538 -0.502
H25 0.868 -1.550 1.252
H26 0.144 0.810 1.275
H27 -1.224 -1.315 -1.532
H28 -3.547 -2.178 -1.518
H29 -4.238 -0.308 2.256
H30 -1.909 0.570 2.251
H31 -0.447 1.967 -0.824
H32 0.112 0.591 -1.759
H33 1.830 2.316 0.084
H34 1.869 2.332 -1.672

Bonds of each atom but hydrogen, with their lengths:
N1: C2 1.156
C2: N1 1.156, C3 1.464
C3: C2 1.464, C4 1.532, H19 1.091, H20 1.090
C4: C3 1.532, C5 1.526, C18 1.525, H21 1.095
C5: C4 1.526, C6 1.524, H22 1.094, H23 1.093
C6: C5 1.524, C7 1.532, H24 1.094, H25 1.090
C7: C6 1.532, C8 1.507, C17 1.531, H26 1.095
C8: C7 1.507, C9 1.398, C16 1.394
C9: C8 1.398, C10 1.387, H27 1.081
C10: C9 1.387, C11 1.387, H28 1.079
C11: C10 1.387, N12 1.467, C15 1.384
N12: C11 1.467, O13 1.222, O14 1.223
O13: N12 1.222
O14: N12 1.223
C15: C11 1.384, C16 1.390, H29 1.078
C16: C8 1.394, C15 1.390, H30 1.081
C17: C7 1.531, C18 1.524, H31 1.091, H32 1.095
C18: C4 1.525, C17 1.524, H33 1.094, H34 1.093

C7 [C@H]: H26, C8, C17 anticlockwise seen from C6

O=C(CC1CC1)C[C@@H](O)c1ccc(F)cc1

atom x y z
O1 1.478 0.278 -1.786
C2 1.024 0.738 -0.757
C3 1.536 2.032 -0.166
C4 2.788 2.542 -0.816
C5 3.665 3.491 -0.054
C6 4.117 2.076 -0.304
C7 -0.095 0.053 -0.006
C8 -0.758 -1.067 -0.805
O9 0.175 -2.089 -1.091
C10 -1.908 -1.657 -0.033
C11 -3.136 -0.997 -0.005
C12 -4.199 -1.493 0.738
C13 -4.011 -2.665 1.448
F14 -5.036 -3.156 2.166
C15 -2.812 -3.350 1.437
C16 -1.757 -2.837 0.690
H17 0.721 2.760 -0.247
H18 1.690 1.881 0.907
H19 2.717 2.694 -1.883
H20 3.366 3.750 0.953
H21 4.153 4.283 -0.599
H22 4.118 1.394 0.534
H23 4.908 1.915 -1.021
H24 -0.830 0.802 0.298
H25 0.321 -0.364 0.916
H26 -1.145 -0.643 -1.739
H27 0.868 -1.663 -1.609
H28 -3.269 -0.088 -0.579
H29 -5.157 -0.996 0.762
H30 -2.715 -4.268 1.999
H31 -0.813 -3.360 0.653

Bonds of each atom but hydrogen, with their lengths:
O1: C2 1.215
C2: O1 1.215, C3 1.512, C7 1.512
C3: C2 1.512, C4 1.500, H17 1.096, H18 1.094
C4: C3 1.500, C5 1.500, C6 1.499, H19 1.080
C5: C4 1.500, C6 1.506, H20 1.082, H21 1.078
C6: C4 1.499, C5 1.506, H22 1.080, H23 1.080
C7: C2 1.512, C8 1.527, H24 1.093, H25 1.094
C8: C7 1.527, O9 1.413, C10 1.506, H26 1.096
O9: C8 1.413, H27 0.964
C10: C8 1.506, C11 1.394, C16 1.392
C11: C10 1.394, C12 1.389, H28 1.083
C12: C11 1.389, C13 1.383, H29 1.080
C13: C12 1.383, F14 1.344, C15 1.381
F14: C13 1.344
C15: C13 1.381, C16 1.391, H30 1.081
C16: C10 1.392, C15 1.391, H31 1.080

C8 [C@@H]: H26, O9, C10 clockwise seen from C7